A relaxed molecule: calculated positions (Å); atoms in the order of the SMILES, hydrogens last

S[C@@H]1[C@@H]2[C@H](CCl)[C@H]12

Angles: S1–C2–C3 123°, S1–C2–C7 127°, C3–C2–C7 61°, C2–C3–C4 102°, C2–C3–C7 59°, C4–C3–C7 59°, C3–C4–C5 125°, C3–C4–C7 61°, C5–C4–C7 126°, C4–C5–Cl6 109°, C2–C7–C3 59°, C2–C7–C4 103°, C3–C7–C4 60°

14
S[C@@H]1[C@@H]2[C@H](CCl)[C@H]12
S 1.656 -1.634 0.465
C 1.439 0.030 -0.213
C 0.586 1.064 0.431
C -0.797 0.609 0.078
C -1.495 -0.577 0.686
Cl -2.815 -1.108 -0.400
C 0.265 0.551 -0.963
H 1.874 -2.236 -0.710
H 2.386 0.418 -0.571
H 0.889 2.061 0.697
H -1.487 1.434 -0.075
H -1.962 -0.301 1.627
H -0.842 -1.427 0.829
H 0.304 1.114 -1.879